**Isomers of C4H9BO, computed (isolated molecules, 298.15 K, from a machine-learned potential, ±0.3 kcal/mol)**

| isomer | relative enthalpy (kcal/mol) |
| --- | --- |
| OBCC1CC1 | 0.0 |
| C=CCBOC | 6.0 |
| CCBCC=O | 23.4 |
| BCCC(C)=O | 27.9 |
| CCCBC=O | 34.6 |